Torsional energies of CC#Cc1ccnc(O)c1, computed (gas phase, the rest relaxed at each angle, atoms numbered as in the SMILES, hydrogens last, ±0.4 kJ/mol)

N7-C8-O9-H16 angle (degrees)  torsional energy (kJ/mol)
0                             0
60                            24
120                           34
180                           20
240                           34
300                           24